## Conformers, calculated (gas phase, atoms numbered as in the SMILES, hydrogens last, ±0.4 kJ/mol)

### C#CCCOC(=O)/C=C/C(F)F

conformer,shape,ΔE (kJ/mol)
1,C2-C3-C4-O5 -174°; C3-C4-O5-C6 -81°; C4-O5-C6-O7 0°; O5-C6-C8-C9 180°; C8-C9-C10-F11 -121°,0.0
2,C2-C3-C4-O5 -61°; C3-C4-O5-C6 -80°; C4-O5-C6-O7 0°; O5-C6-C8-C9 177°; C8-C9-C10-F11 -123°,0.9
3,C2-C3-C4-O5 179°; C3-C4-O5-C6 178°; C4-O5-C6-O7 0°; O5-C6-C8-C9 176°; C8-C9-C10-F11 124°,1.1
4,C2-C3-C4-O5 -174°; C3-C4-O5-C6 -82°; C4-O5-C6-O7 0°; O5-C6-C8-C9 0°; C8-C9-C10-F11 -122°,1.5
5,C2-C3-C4-O5 60°; C3-C4-O5-C6 79°; C4-O5-C6-O7 2°; O5-C6-C8-C9 5°; C8-C9-C10-F11 -121°,2.0

### C#CCCOC(=O)/C=C\C(F)F

conformer,shape,ΔE (kJ/mol)
1,C2-C3-C4-O5 -173°; C3-C4-O5-C6 -82°; C4-O5-C6-O7 0°; O5-C6-C8-C9 179°; C8-C9-C10-F11 -127°,0.0
2,C2-C3-C4-O5 -180°; C3-C4-O5-C6 -180°; C4-O5-C6-O7 0°; O5-C6-C8-C9 179°; C8-C9-C10-F11 -122°,0.6
3,C2-C3-C4-O5 61°; C3-C4-O5-C6 79°; C4-O5-C6-O7 1°; O5-C6-C8-C9 -177°; C8-C9-C10-F11 -126°,1.0
4,C2-C3-C4-O5 65°; C3-C4-O5-C6 -179°; C4-O5-C6-O7 0°; O5-C6-C8-C9 180°; C8-C9-C10-F11 -122°,1.8
5,C2-C3-C4-O5 65°; C3-C4-O5-C6 -173°; C4-O5-C6-O7 -2°; O5-C6-C8-C9 -179°; C8-C9-C10-F11 -127°,2.0

### C#CCCOC(=O)/C=C/CC

conformer,shape,ΔE (kJ/mol)
1,C2-C3-C4-O5 -174°; C3-C4-O5-C6 -81°; C4-O5-C6-O7 0°; O5-C6-C8-C9 180°; C8-C9-C10-C11 0°,0.0
2,C2-C3-C4-O5 -179°; C3-C4-O5-C6 -179°; C4-O5-C6-O7 0°; O5-C6-C8-C9 179°; C8-C9-C10-C11 -1°,1.2
3,C2-C3-C4-O5 -61°; C3-C4-O5-C6 -80°; C4-O5-C6-O7 0°; O5-C6-C8-C9 178°; C8-C9-C10-C11 -1°,1.5
4,C2-C3-C4-O5 180°; C3-C4-O5-C6 180°; C4-O5-C6-O7 0°; O5-C6-C8-C9 179°; C8-C9-C10-C11 119°,1.8
5,C2-C3-C4-O5 62°; C3-C4-O5-C6 80°; C4-O5-C6-O7 1°; O5-C6-C8-C9 -179°; C8-C9-C10-C11 120°,2.1